A relaxed molecule: computed positions (Å); atoms in the order of the SMILES, hydrogens last

{"atoms": ["C", "C", "C", "C", "C", "C", "N", "C", "C", "O", "C", "C", "H", "H", "H", "H", "H", "H", "H", "H", "H", "H", "H"],
 "positions": [[-2.636, 0.455, 2.121], [-1.318, 0.48, 2.567], [-0.288, 0.78, 1.685], [-0.563, 1.061, 0.347], [0.569, 1.359, -0.608], [1.296, 0.108, -0.971], [2.443, -0.242, -0.557], [2.721, -1.544, -1.181], [1.397, -1.938, -1.851], [0.617, -0.726, -1.804], [-1.882, 1.031, -0.094], [-2.916, 0.73, 0.788], [-3.437, 0.222, 2.808], [-1.093, 0.267, 3.604], [0.738, 0.792, 2.028], [0.177, 1.812, -1.518], [1.288, 2.039, -0.157], [3.535, -1.428, -1.896], [3.034, -2.261, -0.426], [1.495, -2.238, -2.89], [0.858, -2.705, -1.297], [-2.102, 1.239, -1.133], [-3.937, 0.709, 0.434]]}

Bonds of each atom but hydrogen, with their lengths:
C1: C2 1.392, C12 1.390, H13 1.081
C2: C1 1.392, C3 1.389, H14 1.082
C3: C2 1.389, C4 1.395, H15 1.082
C4: C3 1.395, C5 1.511, C11 1.391
C5: C4 1.511, C6 1.492, H16 1.089, H17 1.088
C6: C5 1.492, N7 1.269, O10 1.360
N7: C6 1.269, C8 1.470
C8: N7 1.470, C9 1.535, H18 1.090, H19 1.087
C9: C8 1.535, O10 1.442, H20 1.086, H21 1.089
O10: C6 1.360, C9 1.442
C11: C4 1.391, C12 1.392, H22 1.082
C12: C1 1.390, C11 1.392, H23 1.081

Double bond: C6=N7
Aromatic bonds: C1:C2, C1:C12, C2:C3, C3:C4, C4:C11, C11:C12

SMILES: c1ccc(CC2=NCCO2)cc1